**Bond lengths and angles of CN(C)C1CCN(CN)CC1 (computed, gas phase, atoms numbered as in the SMILES, hydrogens last)**

| bond | length (Å) |
| --- | --- |
| C1-N2 | 1.452 |
| N2-C3 | 1.450 |
| N2-C4 | 1.463 |
| C4-C5 | 1.531 |
| C5-C6 | 1.521 |
| C6-N7 | 1.457 |
| N7-C8 | 1.461 |
| C8-N9 | 1.442 |
| N7-C10 | 1.456 |
| C10-C11 | 1.520 |
| C11-C4 | 1.522 |

| angle | value (degrees) |
| --- | --- |
| C1-N2-C3 | 109.9 |
| C1-N2-C4 | 114.5 |
| C3-N2-C4 | 112.2 |
| N2-C4-C5 | 116.1 |
| N2-C4-C11 | 111.6 |
| C5-C4-C11 | 108.9 |
| C4-C5-C6 | 110.2 |
| C5-C6-N7 | 111.0 |
| C6-N7-C8 | 110.2 |
| C6-N7-C10 | 110.1 |
| C8-N7-C10 | 111.6 |
| N7-C8-N9 | 115.3 |
| N7-C10-C11 | 111.0 |
| C10-C11-C4 | 110.5 |